**Geometry of CC(C)[C@@](O)(c1c[nH]cn1)[N+](=O)[O-], C7H11N3O3 (calculated, gas phase, Å, at the energy minimum)**

24
CC(C)[C@@](O)(c1c[nH]cn1)[N+](=O)[O-]
H 3.053 -0.125 0.387
H 0.509 -2.308 2.036
H -1.134 1.461 1.367
H 1.037 -1.436 -0.235
H 1.164 -0.833 2.755
O -0.525 0.760 1.641
H -1.273 1.152 -3.752
N -1.194 1.141 -2.751
C -0.640 0.138 -1.995
N -1.378 1.792 -0.656
H 2.226 -1.950 1.893
C 2.067 0.336 0.416
H -0.251 -0.766 -2.423
O -1.313 -2.193 -0.041
C -1.623 2.109 -1.904
H 1.922 0.892 -0.509
O -2.256 -1.180 1.627
C 1.232 -1.505 1.902
H -2.097 3.013 -2.244
C -0.385 -0.096 0.587
C -0.762 0.565 -0.704
N -1.422 -1.268 0.752
C 1.004 -0.740 0.604
H 2.041 1.040 1.246

Rotational constants (GHz): 1.213, 0.686, 0.591